## Computed conformers of C#C[C@H]1CCC[C@](N)(O)[C@@H]1OCC (isolated molecules, atoms numbered as in the SMILES, hydrogens last, ±0.004 eV)

conformer: shape, relative energy (eV)
- 1: C6-C7-N8-H22 -179°; C6-C7-O9-H24 -169°; C7-C10-O11-C12 128°; C10-O11-C12-C13 178°; C2 on C3 equatorial; N8 on C7 equatorial; O9 on C7 axial; O11 on C10 equatorial; hydrogen bond O9-H···O11 2.24 Å, 0.000
- 2: C6-C7-N8-H22 -62°; C6-C7-O9-H24 -169°; C7-C10-O11-C12 136°; C10-O11-C12-C13 -84°; C2 on C3 equatorial; N8 on C7 equatorial; O9 on C7 axial; O11 on C10 equatorial; hydrogen bond O9-H···O11 2.23 Å, 0.029
- 3: C6-C7-N8-H22 51°; C6-C7-O9-H24 -169°; C7-C10-O11-C12 108°; C10-O11-C12-C13 -177°; C2 on C3 equatorial; N8 on C7 equatorial; O9 on C7 axial; O11 on C10 equatorial; hydrogen bond O9-H···O11 2.16 Å, 0.103
- 4: C6-C7-N8-H22 51°; C6-C7-O9-H24 -168°; C7-C10-O11-C12 101°; C10-O11-C12-C13 79°; C2 on C3 equatorial; N8 on C7 equatorial; O9 on C7 axial; O11 on C10 equatorial; hydrogen bond O9-H···O11 2.14 Å, 0.150
- 5: C6-C7-N8-H22 163°; C6-C7-O9-H24 90°; C7-C10-O11-C12 131°; C10-O11-C12-C13 176°; C2 on C3 equatorial; N8 on C7 equatorial; O9 on C7 axial; O11 on C10 equatorial, 0.159